Electron affinities of radicals (calculated, gas phase, 298.15 K, from a machine-learned potential, ±1.9 kJ/mol):

radical	anion	electron affinity (kJ/mol)
COC1CCCC2(C(C)(C)C)[N]CCC12	COC1CCCC2(C(C)(C)C)[N-]CCC12	87.7
O=C(CO)[C](O)CO	O=C(CO)[C-](O)CO	197.6
O=C([CH]O)C(O)CO	O=C([CH-]O)C(O)CO	199.7
O=[N+]([O-])C1COC([S])C1	O=[N+]([O-])C1COC([S-])C1	268.6
[O]CC(=O)C(O)CO	O=C(C[O-])C(O)CO	272.3
O=Cc1cc2ccc([S])cc2o1	O=Cc1cc2ccc([S-])cc2o1	272.9
[O]C(CO)C(=O)CO	O=C(CO)C([O-])CO	310.1
[O]CC(O)C(=O)CO	O=C(CO)C(O)C[O-]	319.1